Calculated enthalpies of isomers (gas phase, 298.15 K):

C6H12BNO4 (±0.9 kJ/mol)

| isomer | enthalpy above the lowest of these (kJ/mol) |
| --- | --- |
| CN(C)[C@H]1C(=O)OC[C@H]1B(O)O | 1.8 |
| CN(C)[C@H]1C(=O)OC[C@@H]1B(O)O | 0.0 |

C13H17BF3N3O4 (±4 kJ/mol)

| isomer | enthalpy above the lowest of these (kJ/mol) |
| --- | --- |
| CC(C)[C@H]1C[C@H](B(O)O)[C@@H](C(=O)NC(F)(F)F)c2nnccc2O1 | 108.7 |
| CC(=O)N[C@]12C[C@H]1CCN2Cc1cc(OC(F)(F)F)[nH]c1B(O)O | 98.2 |
| O=C(N[C@H]1CCC[C@H](OC(F)(F)F)CC1)c1cc(B(O)O)cnn1 | 90.5 |
| CC(C)[C@H]1c2c(cncc2C(F)(F)F)N(C(=O)OCN)[C@@H]1B(O)O | 0.0 |